## Calculated reaction enthalpies from bond strengths (isolated molecules, 298.15 K, bond dissociation enthalpies in kcal/mol, from a machine-learned potential, ±0.5 kcal/mol)

COC(=O)CSCCN + water, O -> COC(=O)O + CSCCN
Broken: C-C in COC(=O)CSCCN 84.6, O-H in water, O 118.6
Formed: C-O in COC(=O)O 111.9, C-H in CSCCN 93.8
ΔH = 203.2 - 205.7 = -2.5 kcal/mol

COC(=O)CSCSC + water, O -> methanol, CO + COC(=O)CSCS
Broken: C-S in COC(=O)CSCSC 75.1, O-H in water, O 118.6
Formed: C-O in methanol, CO 91.8, S-H in COC(=O)CSCS 87.5
ΔH = 193.7 - 179.3 = 14.4 kcal/mol

COCSCC#N + hydrogen fluoride, F -> fluoromethane, CF + N#CCSCO
Broken: C-O in COCSCC#N 85.2, F-H in hydrogen fluoride, F 136.3
Formed: C-F in fluoromethane, CF 110.3, O-H in N#CCSCO 106.6
ΔH = 221.5 - 216.9 = 4.6 kcal/mol

COCSCC1CC1 + hydrogen, [H][H] -> COCSC + cyclopropane, C1CC1
Broken: C-C in COCSCC1CC1 92.6, H-H in hydrogen, [H][H] 104.1
Formed: C-H in COCSC 94.6, C-H in cyclopropane, C1CC1 108.7
ΔH = 196.7 - 203.3 = -6.6 kcal/mol